**Enthalpies of isomers, calculated (gas phase, 298.15 K)**

C13H24FN3O3S (±0.3 kcal/mol)

isomer: enthalpy above the lowest of these (kcal/mol)
- C[C@H]1CCN[C@H](S(=O)(=O)[C@@H]2CCN[C@@H]3C[C@H](O)N[C@]32F)C1: 0.0
- C[C@H]1CCN[C@H](S(=O)(=O)[C@H]2CCN[C@@H]3C[C@@H](O)N[C@@]32F)C1: 2.3
- C[C@H]1CCN[C@H](S(=O)(=O)[C@@H]2CCN[C@H]3C[C@H](O)N[C@@]32F)C1: 3.5
- C[C@H]1CCN[C@H](S(=O)(=O)[C@H]2CCN[C@H]3C[C@@H](O)N[C@]23F)C1: 4.1

C8H11NO4 (±0.2 kcal/mol)

- CC(=O)N/C=C\C(=O)CCC(=O)O: 0.0
- CC(=O)N/C=C/C(=O)CCC(=O)O: 6.3

C6H6N4O3 (±0.2 kcal/mol)

- COC(=O)O/N=C/c1ncncn1: 0.0
- COC(=O)O/N=C\c1ncncn1: 3.3

C9H9NO2 (±0.2 kcal/mol)

- O=C(/C=C/c1ccncc1)CO: 0.0
- O=C(/C=C\c1ccncc1)CO: 5.0

C7H14O3Si (±0.5 kcal/mol)

- C[Si](C)(C)O/C=C\CC(=O)O: 0.0
- COC(=O)/C=C/O[Si](C)(C)C: 7.3
- CC(=O)O/C=C\O[Si](C)(C)C: 9.8
- C[Si](C)(C)[C@H](O)/C=C/C(=O)O: 27.6

C19H24F3NO (±0.3 kcal/mol)

- Cc1c([C@H](C)[C@H]2CC[C@@H]3N[C@@H]3[C@H]2C(F)F)ccc2c1OC[C@H](F)C2: 0.0
- Cc1c([C@H](C)[C@H]2CC[C@H]3N[C@@H]3[C@@H]2C(F)F)ccc2c1OC[C@H](F)C2: 34.5
- Cc1c([C@H](C)[C@H]2CC[C@H]3N[C@@H]3[C@H]2C(F)F)ccc2c1OC[C@@H](F)C2: 35.0